Isomers, calculated (isolated molecules, 298.15 K, ±0.3 kcal/mol)

C3H5FOS2

isomer	ΔH relative to the lowest isomer listed (kcal/mol)
FCC(=S)OCS	13.0
C[S@](=O)C(=S)CF	34.0
O=C(CS)SCF	0.0

C11H13NO3

isomer	ΔH relative to the lowest isomer listed (kcal/mol)
COc1ccc(/C=C\[C@H](O)C(N)=O)cc1	2.1
COc1ccc(/C=C/[C@H](O)C(N)=O)cc1	0.0

C17H28N3OPS2

isomer	ΔH relative to the lowest isomer listed (kcal/mol)
CP(C)[C@]1(NO)C[C@H]2CS[C@@H]2[C@H](/C=C\c2nnc(C(C)(C)C)s2)C1	8.8
CP(C)[C@]1(NO)C[C@H]2CS[C@@H]2[C@H](/C=C/c2nnc(C(C)(C)C)s2)C1	8.8
CP(C)[C@]1(NO)C[C@H]2CS[C@H]2[C@@H](/C=C/c2nnc(C(C)(C)C)s2)C1	1.8
CP(C)[C@]1(NO)C[C@H]2CS[C@H]2[C@H](/C=C/c2nnc(C(C)(C)C)s2)C1	0.0

C8H10O3

isomer	ΔH relative to the lowest isomer listed (kcal/mol)
COC(=O)/C=C(/C=O)C1CC1	0.8
COC(=O)/C=C(\C=O)C1CC1	0.0